Bond dissociation enthalpies (calculated, isolated molecules, 298.15 K, machine-learned potential, ±0.5 kcal/mol):

C#CC1CCCC(F)C1:

| bond | radicals formed | bond dissociation enthalpy (kcal/mol) |
| --- | --- | --- |
| C-H | C#C[C]1CCCC(F)C1 + [H] | 87.4 |
| C-H | C#CC1CCC[C](F)C1 + [H] | 98.6 |
| C-H | C#CC1C[CH]CC(F)C1 + [H] | 99.5 |
| C-H | C#CC1[CH]CCC(F)C1 + [H] | 100.2 |
| C-H | C#CC1CC[CH]C(F)C1 + [H] | 100.8 |
| C-H | C#CC1[CH]C(F)CCC1 + [H] | 102.1 |
| C-F | C#CC1C[CH]CCC1 + [F] | 115.2 |
| C-C | [C]#C + FC1C[CH]CCC1 | 124.1 |
| C-H | [C]#CC1CCCC(F)C1 + [H] | 133.1 |

CC(C)c1cccc2ccc(CN)cc12:

| bond | radicals formed | bond dissociation enthalpy (kcal/mol) |
| --- | --- | --- |
| C-N | [CH2]c1ccc2cccc(C(C)C)c2c1 + [NH2] | 72.3 |
| C-C | [CH3] + C[CH]c1cccc2ccc(CN)cc12 | 75.0 |
| C-H | CC(C)c1cccc2ccc([CH]N)cc12 + [H] | 79.0 |
| C-H | C[C](C)c1cccc2ccc(CN)cc12 + [H] | 89.1 |
| C-C | CC(C)c1cccc2cc[c]cc12 + [CH2]N | 95.5 |
| C-C | C[CH]C + NCc1ccc2ccc[c]c2c1 | 99.6 |
| N-H | CC(C)c1cccc2ccc(C[NH])cc12 + [H] | 100.6 |
| C-H | [CH2]C(C)c1cccc2ccc(CN)cc12 + [H] | 101.4 |
| C-H | CC(C)c1cccc2ccc(CN)[c]c12 + [H] | 111.2 |
| C-H | CC(C)c1[c]ccc2ccc(CN)cc12 + [H] | 111.4 |
| C-H | CC(C)c1c[c]cc2ccc(CN)cc12 + [H] | 112.5 |
| C-H | CC(C)c1cccc2c[c]c(CN)cc12 + [H] | 112.5 |
| C-H | CC(C)c1cccc2[c]cc(CN)cc12 + [H] | 112.7 |
| C-H | CC(C)c1cc[c]c2ccc(CN)cc12 + [H] | 113.2 |